Vibrations (calculated, gas phase, harmonic):

CO[C@H]1CO[C@H]2[C@@H]([C@H](F)[C@@H]1Cl)[C@H](C)CC[C@@H]2Cl, C12H19Cl2FO2:

Frequencies (harmonic, cm-1): 37, 64, 72, 93, 117, 131, 160, 164, 178, 192, 216, 235, 244, 279, 284, 303, 308, 339, 367, 391, 401, 457, 470, 478, 521, 583, 592, 659, 746, 767, 822, 828, 849, 893, 914, 923, 950, 974, 1011, 1017, 1048, 1066, 1086, 1105, 1108, 1134, 1140, 1147, 1158, 1173, 1183, 1186, 1188, 1211, 1226, 1248, 1266, 1266, 1284, 1300, 1316, 1319, 1340, 1345, 1354, 1369, 1373, 1378, 1385, 1388, 1402, 1405, 1415, 1419, 1433, 1483, 1493, 1501, 1503, 1504, 1514, 1516, 1520, 2991, 3008, 3013, 3019, 3026, 3034, 3044, 3046, 3067, 3082, 3084, 3086, 3089, 3098, 3100, 3110, 3116, 3130, 3145
Zero-point energy: 190.9 kcal/mol
Entropy at 298.15 K (vibrations below 60 cm^-1 counted as 60): 550.8 J/(mol K)
Rotational constants (GHz): 0.562, 0.272, 0.200

CO[C@H]1CO[C@H]2[C@@H]([C@@H](F)[C@H]1Cl)[C@H](C)CC[C@@H]2Cl, C12H19Cl2FO2:

Frequencies (harmonic, cm-1): 46, 58, 84, 101, 111, 144, 155, 172, 176, 205, 219, 240, 251, 282, 295, 306, 331, 340, 375, 381, 423, 452, 476, 486, 555, 579, 583, 649, 695, 752, 793, 824, 874, 905, 912, 939, 960, 994, 1014, 1028, 1046, 1062, 1077, 1084, 1124, 1132, 1141, 1153, 1169, 1174, 1183, 1185, 1186, 1212, 1238, 1254, 1265, 1271, 1278, 1296, 1305, 1314, 1317, 1341, 1349, 1364, 1374, 1375, 1384, 1392, 1401, 1413, 1420, 1423, 1435, 1481, 1492, 1502, 1503, 1509, 1511, 1514, 1522, 2960, 3003, 3006, 3036, 3036, 3038, 3048, 3049, 3051, 3065, 3068, 3082, 3097, 3099, 3109, 3116, 3123, 3128, 3146
Zero-point energy: 191.0 kcal/mol
Entropy at 298.15 K (vibrations below 60 cm^-1 counted as 60): 546.3 J/(mol K)
Rotational constants (GHz): 0.515, 0.302, 0.226

CO[C@H]1CO[C@H]2CCNC[C@H](C#Cc3nnc[nH]3)[C@]12OC, C14H20N4O3:

Frequencies (harmonic, cm-1): 13, 24, 33, 43, 56, 85, 109, 116, 137, 146, 165, 184, 196, 206, 218, 259, 271, 294, 330, 349, 372, 392, 425, 432, 441, 484, 513, 544, 553, 578, 604, 628, 675, 676, 714, 719, 744, 793, 839, 864, 874, 907, 943, 962, 970, 980, 991, 1029, 1042, 1054, 1078, 1082, 1089, 1106, 1115, 1117, 1131, 1150, 1161, 1181, 1185, 1187, 1197, 1227, 1233, 1237, 1240, 1245, 1262, 1280, 1296, 1327, 1335, 1347, 1361, 1370, 1380, 1389, 1396, 1412, 1414, 1426, 1439, 1479, 1480, 1489, 1490, 1496, 1503, 1504, 1509, 1511, 1517, 1525, 1527, 1565, 2312, 2988, 2997, 3009, 3012, 3029, 3030, 3045, 3054, 3059, 3075, 3085, 3089, 3105, 3115, 3118, 3145, 3156, 3278, 3566, 3670
Zero-point energy: 215.7 kcal/mol
Entropy at 298.15 K (vibrations below 60 cm^-1 counted as 60): 612.0 J/(mol K)
Rotational constants (GHz): 0.449, 0.206, 0.173

CO[C@H]1CO[C@H]2OC[C@@H](NO)C[C@@]2([P@](C)[C@@H](F)C(C)=O)C1, C13H23FNO5P:

Frequencies (harmonic, cm-1): 28, 44, 50, 62, 67, 80, 91, 102, 124, 148, 150, 176, 193, 204, 215, 227, 232, 245, 254, 269, 282, 301, 308, 327, 350, 369, 390, 393, 440, 453, 480, 481, 497, 519, 535, 552, 569, 606, 704, 722, 731, 793, 824, 871, 877, 889, 899, 903, 912, 936, 972, 978, 983, 1006, 1011, 1020, 1030, 1045, 1059, 1068, 1102, 1119, 1145, 1150, 1169, 1174, 1183, 1190, 1196, 1210, 1232, 1241, 1270, 1288, 1306, 1310, 1316, 1323, 1333, 1344, 1349, 1367, 1379, 1398, 1399, 1405, 1408, 1418, 1421, 1430, 1468, 1472, 1477, 1478, 1481, 1486, 1488, 1502, 1505, 1508, 1516, 1524, 1762, 2982, 2989, 2997, 3011, 3035, 3049, 3050, 3050, 3058, 3059, 3060, 3090, 3091, 3111, 3115, 3123, 3125, 3137, 3137, 3138, 3171, 3466, 3831
Zero-point energy: 230.4 kcal/mol
Entropy at 298.15 K (vibrations below 60 cm^-1 counted as 60): 655.9 J/(mol K)
Rotational constants (GHz): 0.346, 0.238, 0.199

CO[C@H]1CO[C@@H]2OC[C@H](NO)C[C@@]2([P@](C)[C@H](F)C(C)=O)C1, C13H23FNO5P:

Frequencies (harmonic, cm-1): 8, 50, 52, 68, 71, 81, 106, 112, 136, 141, 152, 161, 170, 201, 211, 216, 234, 245, 267, 282, 295, 306, 328, 335, 336, 343, 366, 404, 442, 464, 489, 492, 510, 530, 547, 563, 573, 613, 649, 696, 727, 788, 816, 832, 862, 881, 901, 905, 915, 940, 954, 990, 1000, 1004, 1018, 1030, 1041, 1044, 1078, 1101, 1115, 1132, 1145, 1148, 1166, 1170, 1176, 1185, 1213, 1216, 1234, 1242, 1258, 1293, 1305, 1313, 1316, 1322, 1326, 1333, 1350, 1361, 1362, 1382, 1392, 1394, 1396, 1402, 1423, 1433, 1467, 1469, 1477, 1478, 1480, 1484, 1494, 1502, 1503, 1509, 1510, 1515, 1774, 2867, 2996, 3003, 3006, 3007, 3024, 3044, 3048, 3052, 3055, 3058, 3066, 3081, 3124, 3131, 3134, 3135, 3142, 3146, 3170, 3170, 3474, 3837
Zero-point energy: 230.2 kcal/mol
Entropy at 298.15 K (vibrations below 60 cm^-1 counted as 60): 652.5 J/(mol K)
Rotational constants (GHz): 0.367, 0.268, 0.193